Calculated bond lengths and angles of FC(F)(F)c1cccc(Br)n1 (isolated molecules, atoms numbered as in the SMILES, hydrogens last):

{"bond": "F1-C2", "length_angstrom": 1.332}
{"bond": "C2-F3", "length_angstrom": 1.338}
{"bond": "C2-F4", "length_angstrom": 1.332}
{"bond": "C2-C5", "length_angstrom": 1.511}
{"bond": "C5:C6", "length_angstrom": 1.382}
{"bond": "C6:C7", "length_angstrom": 1.394}
{"bond": "C7:C8", "length_angstrom": 1.383}
{"bond": "C8:C9", "length_angstrom": 1.395}
{"bond": "C9-Br10", "length_angstrom": 1.888}
{"bond": "C9:N11", "length_angstrom": 1.314}
{"bond": "N11:C5", "length_angstrom": 1.336}
{"bond": "C6-H12", "length_angstrom": 1.078}
{"bond": "C7-H13", "length_angstrom": 1.080}
{"bond": "C8-H14", "length_angstrom": 1.078}

{"angle": "F1-C2-F3", "value_degrees": 107.6}
{"angle": "F1-C2-F4", "value_degrees": 107.7}
{"angle": "F1-C2-C5", "value_degrees": 111.4}
{"angle": "F3-C2-F4", "value_degrees": 107.5}
{"angle": "F3-C2-C5", "value_degrees": 111.1}
{"angle": "F4-C2-C5", "value_degrees": 111.3}
{"angle": "C2-C5-C6", "value_degrees": 121.6}
{"angle": "C2-C5-N11", "value_degrees": 114.1}
{"angle": "C6-C5-N11", "value_degrees": 124.3}
{"angle": "C5-C6-C7", "value_degrees": 117.5}
{"angle": "C6-C7-C8", "value_degrees": 119.3}
{"angle": "C7-C8-C9", "value_degrees": 117.4}
{"angle": "C8-C9-Br10", "value_degrees": 118.7}
{"angle": "C8-C9-N11", "value_degrees": 124.6}